Computed molecules in contact (gas phase, best geometry found, against the relaxed molecules far apart, ±0.1 kcal/mol)

| pair | binding energy (kcal/mol) |
| --- | --- |
| butane, CCCC with naphthalene, c1ccc2ccccc2c1 | 3.9 |